Effects of one substituent (computed, gas phase, 298.15 K, ±2 kJ/mol)

**Bond dissociation enthalpy**

substituent	molecule	product	bond dissociation enthalpy (kJ/mol)
isopropyl	CC(C)Cc1cccc(C(=O)N=[N+]=[N-])c1	CC(C)Cc1c[c]cc(C(=O)N=[N+]=[N-])c1 + [H]	472.6
ethyl	CCCc1cccc(C(=O)N=[N+]=[N-])c1	CCCc1c[c]cc(C(=O)N=[N+]=[N-])c1 + [H]	472.6
H	Cc1cccc(C(=O)N=[N+]=[N-])c1	Cc1c[c]cc(C(=O)N=[N+]=[N-])c1 + [H]	472.7
hydroxy	[N-]=[N+]=NC(=O)c1cccc(CO)c1	[N-]=[N+]=NC(=O)c1c[c]cc(CO)c1 + [H]	472.9
hydroxymethyl	[N-]=[N+]=NC(=O)c1cccc(CCO)c1	[N-]=[N+]=NC(=O)c1c[c]cc(CCO)c1 + [H]	473.2
methoxycarbonyl	COC(=O)Cc1cccc(C(=O)N=[N+]=[N-])c1	COC(=O)Cc1c[c]cc(C(=O)N=[N+]=[N-])c1 + [H]	473.5
methylsulfonyl	CS(=O)(=O)Cc1cccc(C(=O)N=[N+]=[N-])c1	CS(=O)(=O)Cc1c[c]cc(C(=O)N=[N+]=[N-])c1 + [H]	474.7

**Deprotonation enthalpy**

substituent	molecule	product	deprotonation enthalpy (kJ/mol)
nitro	CC(=O)NCNC[N+](=O)[O-]	CC(=O)NCN[CH-][N+](=O)[O-]	1437.8
formyl	CC(=O)NCNCC=O	CC(=O)NCN[CH-]C=O	1445.9
acetyl	CC(=O)CNCNC(C)=O	CC(=O)[CH-]NCNC(C)=O	1462.2
carboxy	CC(=O)NCNCC(=O)O	CC(=O)NCN[CH-]C(=O)O	1475.7
methoxycarbonyl	COC(=O)CNCNC(C)=O	COC(=O)[CH-]NCNC(C)=O	1489.8
carbamoyl	CC(=O)NCNCC(N)=O	CC(=O)NCN[CH-]C(N)=O	1498.6
methylsulfonyl	CC(=O)NCNCS(C)(=O)=O	CC(=O)NCN[CH-]S(C)(=O)=O	1499.3
cyano	CC(=O)NCNCC#N	CC(=O)NCN[CH-]C#N	1521.4

**Proton affinity**

substituent	molecule	product	proton affinity (kJ/mol)
cyano	N#CC(CN)CCl	N#CC(C[NH3+])CCl	884.1
4-(trifluoromethyl)phenyl	NCC(CCl)c1ccc(C(F)(F)F)cc1	[NH3+]CC(CCl)c1ccc(C(F)(F)F)cc1	919.6
H	NCCCCl	[NH3+]CCCCl	921.8
hydroxy	NCC(O)CCl	[NH3+]CC(O)CCl	923.7
carboxy	NCC(CCl)C(=O)O	[NH3+]CC(CCl)C(=O)O	932.5
phenoxy	NCC(CCl)Oc1ccccc1	[NH3+]CC(CCl)Oc1ccccc1	937.9
carboxymethyl	NCC(CCl)CC(=O)O	[NH3+]CC(CCl)CC(=O)O	952.3